Relaxed molecules, calculated positions (Å). Atoms in the order of the SMILES, hydrogens last

COC/C=C/C=N/O

Angles: C1–O2–C3 111°, O2–C3–C4 111°, C3–C4–C5 125°, C4–C5–C6 122°, C5–C6–N7 119°, C6–N7–O8 110°

{"atoms": ["C", "O", "C", "C", "C", "C", "N", "O", "H", "H", "H", "H", "H", "H", "H", "H", "H"],
 "positions": [[2.962, -1.043, 0.641], [1.62, -0.742, 0.337], [1.376, 0.637, 0.406], [-0.047, 0.934, 0.079], [-0.959, 0.011, -0.241], [-2.328, 0.369, -0.547], [-3.167, -0.551, -0.846], [-4.426, 0.006, -1.103], [3.219, -0.722, 1.656], [3.645, -0.558, -0.063], [3.076, -2.12, 0.567], [2.034, 1.175, -0.292], [1.61, 1.017, 1.411], [-0.327, 1.982, 0.115], [-0.693, -1.035, -0.279], [-2.642, 1.409, -0.524], [-4.954, -0.766, -1.315]]}

CC(=O)CC(=O)C[N+](=O)[O-]

Angles: C1–C2–O3 123°, C1–C2–C4 116°, O3–C2–C4 120°, C2–C4–C5 112°, C4–C5–O6 123°, C4–C5–C7 119°, O6–C5–C7 118°, C5–C7–N8 112°, C7–N8–O9 118°, C7–N8–O10 117°, O9–N8–O10 125°

{"atoms": ["C", "C", "O", "C", "C", "O", "C", "N", "O", "O", "H", "H", "H", "H", "H", "H", "H"],
 "positions": [[1.659, -0.75, 1.674], [0.55, -0.996, 0.695], [-0.438, -1.642, 0.961], [0.732, -0.4, -0.694], [-0.579, -0.309, -1.433], [-0.79, -0.889, -2.467], [-1.712, 0.508, -0.811], [-1.213, 1.774, -0.21], [-1.418, 2.809, -0.82], [-0.597, 1.687, 0.846], [2.623, -0.982, 1.224], [1.504, -1.344, 2.568], [1.661, 0.312, 1.93], [1.204, 0.581, -0.616], [1.393, -1.048, -1.27], [-2.144, -0.076, -0.003], [-2.435, 0.765, -1.575]]}

Nc1ccc(-c2ccc([N+](=O)[O-])[nH]2)cc1

Angles: N1–C2–C3 121°, N1–C2–C15 121°, C3–C2–C15 119°, C2–C3–C4 120°, C3–C4–C5 121°, C4–C5–C6 122°, C4–C5–C14 118°, C6–C5–C14 120°, C5–C6–C7 131°, C5–C6–N13 122°, C7–C6–N13 107°, C6–C7–C8 108°, C7–C8–C9 106°, C8–C9–N10 131°, C8–C9–N13 110°, N10–C9–N13 120°, C9–N10–O11 118°, C9–N10–O12 117°, O11–N10–O12 125°, C6–N13–C9 109°, C5–C14–C15 121°, C2–C15–C14 121°

{"atoms": ["N", "C", "C", "C", "C", "C", "C", "C", "C", "N", "O", "O", "N", "C", "C", "H", "H", "H", "H", "H", "H", "H", "H", "H"],
 "positions": [[1.105, 4.251, -1.225], [0.705, 2.989, -0.797], [1.65, 2.022, -0.449], [1.248, 0.747, -0.079], [-0.103, 0.393, -0.054], [-0.536, -0.943, 0.338], [-1.734, -1.378, 0.892], [-1.645, -2.769, 1.1], [-0.394, -3.133, 0.661], [0.238, -4.399, 0.624], [-0.386, -5.364, 1.043], [1.383, -4.438, 0.167], [0.272, -2.034, 0.209], [-1.042, 1.366, -0.407], [-0.649, 2.642, -0.769], [0.416, 4.974, -1.109], [2.011, 4.541, -0.9], [2.702, 2.272, -0.461], [2.003, 0.03, 0.22], [-2.565, -0.745, 1.151], [-2.376, -3.433, 1.523], [1.18, -2.08, -0.218], [-2.094, 1.112, -0.412], [-1.392, 3.376, -1.05]]}

C=C(CO/C=C\c1ccc(Cl)cc1)P(C)C

Angles: C1–C2–C3 122°, C1–C2–P14 118°, C3–C2–P14 120°, C2–C3–O4 113°, C3–O4–C5 114°, O4–C5–C6 124°, C5–C6–C7 129°, C6–C7–C8 118°, C6–C7–C13 124°, C8–C7–C13 118°, C7–C8–C9 122°, C8–C9–C10 119°, C9–C10–Cl11 120°, C9–C10–C12 121°, Cl11–C10–C12 120°, C10–C12–C13 120°, C7–C13–C12 121°, C2–P14–C15 101°, C2–P14–C16 101°, C15–P14–C16 99°

{"atoms": ["C", "C", "C", "O", "C", "C", "C", "C", "C", "C", "Cl", "C", "C", "P", "C", "C", "H", "H", "H", "H", "H", "H", "H", "H", "H", "H", "H", "H", "H", "H", "H", "H"],
 "positions": [[-1.134, -0.899, 1.414], [0.071, -0.712, 1.96], [1.248, -0.254, 1.142], [0.905, 0.105, -0.189], [0.338, 1.332, -0.309], [-0.362, 1.73, -1.38], [-0.73, 0.97, -2.572], [-1.588, 1.575, -3.5], [-2.003, 0.913, -4.646], [-1.551, -0.379, -4.879], [-2.063, -1.218, -6.304], [-0.693, -1.004, -3.985], [-0.286, -0.333, -2.839], [0.261, -1.032, 3.751], [1.92, -1.831, 3.796], [0.745, 0.643, 4.347], [-1.32, -0.704, 0.366], [-1.959, -1.248, 2.019], [1.748, 0.591, 1.627], [1.977, -1.057, 1.048], [0.504, 2.004, 0.526], [-0.716, 2.751, -1.338], [-1.94, 2.58, -3.315], [-2.669, 1.387, -5.351], [-0.347, -2.007, -4.187], [0.383, -0.822, -2.15], [2.179, -2.019, 4.838], [2.707, -1.22, 3.352], [1.877, -2.791, 3.284], [1.602, 1.061, 3.819], [0.997, 0.568, 5.405], [-0.103, 1.319, 4.25]]}

NC[C@@H](C[SiH3])B(O)O

Angles: N1–C2–C3 111°, C2–C3–C4 111°, C2–C3–B6 112°, C4–C3–B6 112°, C3–C4–Si5 116°, C3–B6–O7 122°, C3–B6–O8 118°, O7–B6–O8 119°

{"atoms": ["N", "C", "C", "C", "Si", "B", "O", "O", "H", "H", "H", "H", "H", "H", "H", "H", "H", "H", "H", "H"],
 "positions": [[2.185, 0.486, -0.905], [0.919, 0.867, -0.257], [0.0, -0.346, -0.102], [-1.288, 0.025, 0.656], [-1.086, 0.49, 2.457], [-0.303, -1.052, -1.497], [0.57, -1.02, -2.534], [-1.483, -1.725, -1.642], [2.726, -0.098, -0.281], [2.746, 1.305, -1.093], [0.435, 1.607, -0.898], [1.082, 1.346, 0.714], [0.546, -1.086, 0.502], [-1.978, -0.82, 0.619], [-1.803, 0.838, 0.133], [-0.309, -0.557, 3.156], [-2.408, 0.615, 3.105], [-0.373, 1.773, 2.638], [1.363, -0.52, -2.26], [-1.539, -2.13, -2.51]]}

C=CCC/C(=N\C)c1ccc(OC)cc1

Angles: C1–C2–C3 126°, C2–C3–C4 115°, C3–C4–C5 111°, C4–C5–N6 124°, C4–C5–C8 118°, N6–C5–C8 118°, C5–N6–C7 119°, C5–C8–C9 122°, C5–C8–C15 120°, C9–C8–C15 118°, C8–C9–C10 122°, C9–C10–C11 119°, C10–C11–O12 125°, C10–C11–C14 120°, O12–C11–C14 116°, C11–O12–C13 117°, C11–C14–C15 120°, C8–C15–C14 121°

{"atoms": ["C", "C", "C", "C", "C", "N", "C", "C", "C", "C", "C", "O", "C", "C", "C", "H", "H", "H", "H", "H", "H", "H", "H", "H", "H", "H", "H", "H", "H", "H", "H", "H"],
 "positions": [[-0.347, 1.708, -4.04], [-1.132, 0.768, -3.513], [-0.77, -0.153, -2.388], [0.643, 0.035, -1.837], [0.912, -0.912, -0.691], [1.478, -2.052, -0.815], [1.924, -2.482, -2.129], [0.466, -0.51, 0.669], [-0.244, 0.663, 0.905], [-0.661, 1.023, 2.187], [-0.355, 0.196, 3.26], [-0.698, 0.449, 4.55], [-1.428, 1.634, 4.798], [0.358, -0.988, 3.043], [0.756, -1.333, 1.769], [0.658, 1.884, -3.682], [-0.695, 2.329, -4.852], [-2.13, 0.64, -3.918], [-1.497, -0.03, -1.581], [-0.89, -1.187, -2.725], [0.776, 1.065, -1.504], [1.37, -0.134, -2.63], [2.195, -3.533, -2.076], [1.163, -2.363, -2.903], [2.811, -1.925, -2.438], [-0.494, 1.328, 0.091], [-1.213, 1.939, 2.326], [-1.596, 1.663, 5.869], [-0.861, 2.517, 4.496], [-2.387, 1.623, 4.278], [0.586, -1.616, 3.892], [1.305, -2.246, 1.592]]}

OB(O)[C@@H]1O[C@H]1c1ccc(C(F)(F)F)cc1

Angles: O1–B2–O3 121°, O1–B2–C4 120°, O3–B2–C4 119°, B2–C4–O5 113°, B2–C4–C6 119°, O5–C4–C6 58°, C4–O5–C6 62°, C4–C6–O5 60°, C4–C6–C7 121°, O5–C6–C7 117°, C6–C7–C8 120°, C6–C7–C16 121°, C8–C7–C16 120°, C7–C8–C9 120°, C8–C9–C10 120°, C9–C10–C11 118°, C9–C10–C15 120°, C11–C10–C15 121°, C10–C11–F12 112°, C10–C11–F13 112°, C10–C11–F14 112°, F12–C11–F13 106°, F12–C11–F14 107°, F13–C11–F14 107°, C10–C15–C16 120°, C7–C16–C15 120°

{"atoms": ["O", "B", "O", "C", "O", "C", "C", "C", "C", "C", "C", "F", "F", "F", "C", "C", "H", "H", "H", "H", "H", "H", "H", "H"],
 "positions": [[-0.24, -4.481, -1.238], [0.121, -3.898, -0.068], [0.044, -4.573, 1.108], [0.611, -2.407, -0.064], [1.099, -1.964, 1.233], [-0.115, -1.408, 0.753], [-0.098, 0.032, 0.394], [-1.301, 0.726, 0.274], [-1.304, 2.065, -0.086], [-0.096, 2.717, -0.319], [-0.129, 4.162, -0.716], [-0.82, 4.899, 0.164], [-0.724, 4.332, -1.905], [1.092, 4.693, -0.806], [1.108, 2.036, -0.192], [1.105, 0.693, 0.165], [-0.53, -5.388, -1.117], [0.404, -4.035, 1.82], [1.173, -1.995, -0.895], [-1.0, -1.741, 1.287], [-2.237, 0.218, 0.464], [-2.236, 2.604, -0.178], [2.04, 2.553, -0.363], [2.035, 0.156, 0.285]]}

COCNC(=O)NCC(C)=O

Angles: C1–O2–C3 113°, O2–C3–N4 114°, C3–N4–C5 122°, N4–C5–O6 124°, N4–C5–N7 114°, O6–C5–N7 123°, C5–N7–C8 116°, N7–C8–C9 113°, C8–C9–C10 116°, C8–C9–O11 121°, C10–C9–O11 123°

{"atoms": ["C", "O", "C", "N", "C", "O", "N", "C", "C", "C", "O", "H", "H", "H", "H", "H", "H", "H", "H", "H", "H", "H", "H"],
 "positions": [[-2.109, -2.328, 1.807], [-3.11, -1.408, 1.406], [-2.76, -0.69, 0.252], [-1.712, 0.272, 0.459], [-0.403, -0.019, 0.176], [-0.047, -1.042, -0.38], [0.489, 0.954, 0.603], [1.818, 0.876, 0.054], [1.935, 1.54, -1.31], [3.188, 1.247, -2.084], [1.06, 2.269, -1.72], [-2.518, -2.887, 2.642], [-1.199, -1.817, 2.125], [-1.857, -3.009, 0.991], [-3.664, -0.167, -0.048], [-2.424, -1.356, -0.543], [-1.896, 1.021, 1.103], [0.107, 1.887, 0.58], [2.528, 1.365, 0.725], [2.102, -0.171, -0.023], [3.132, 0.224, -2.457], [4.064, 1.31, -1.439], [3.282, 1.934, -2.919]]}